Calculated positions (Å), a relaxed molecule. Atoms in the order of the SMILES, hydrogens last

Positions:
C1 1.562 -0.754 1.387
C2 0.495 -0.490 0.366
C3 0.695 0.339 -0.663
C4 -0.268 0.736 -1.736
N5 -0.439 2.191 -1.704
C6 -0.797 -1.238 0.599
C7 -1.422 -0.846 1.867
N8 -1.901 -0.519 2.866
H9 1.223 -0.470 2.384
H10 2.466 -0.195 1.157
H11 1.812 -1.816 1.422
H12 1.660 0.828 -0.732
H13 -1.208 0.184 -1.654
H14 0.164 0.483 -2.706
H15 -1.034 2.494 -2.462
H16 -0.890 2.465 -0.841
H17 -1.518 -1.078 -0.198
H18 -0.599 -2.311 0.648

SMILES: C/C(=C/CN)CC#N